## Computed geometry (gas phase, Å, at the energy minimum)

### CC(=O)N[C@H]1C[C@@H](N(C)c2ccncn2)[C@@](B(O)O)(C(C)=O)C1, C14H21BN4O4

Rotational constants (GHz): 0.318, 0.269, 0.196

44
CC(=O)N[C@H]1C[C@@H](N(C)c2ccncn2)[C@@](B(O)O)(C(C)=O)C1 C14H21BN4O4
N -1.36 -0.75 -0.09
C -0.31 -0.20 2.61
H -5.14 -0.51 -0.09
C 0.74 -0.49 1.57
H 2.99 0.42 2.78
O 2.73 1.34 2.83
H 0.73 -3.99 -1.18
H 3.10 1.16 -0.33
H 2.56 -0.07 -2.28
C -4.06 -0.56 -0.09
C 0.63 -3.68 -2.22
H -0.41 -3.78 -2.53
B 1.84 1.71 1.87
C -1.61 2.86 0.17
H 1.43 -2.00 -0.45
N -3.51 -1.78 -0.14
C -3.32 0.60 -0.04
N 1.52 -1.59 -1.36
C 0.64 0.72 -1.64
C 1.87 -0.19 -1.45
H -0.93 0.66 2.36
H -0.81 3.54 0.44
H 1.23 -4.33 -2.84
H 1.87 3.53 2.53
H -2.36 2.90 0.96
C 0.35 1.38 -0.27
C -1.92 0.47 -0.04
H -0.92 -1.08 2.77
O 1.00 -1.73 -3.55
H 3.11 -0.48 0.33
C -2.18 -1.80 -0.14
H -0.20 0.15 -2.02
C 1.29 0.69 0.78
C 1.06 -2.25 -2.45
C 2.48 0.28 -0.13
H 0.87 1.50 -2.37
H 0.71 2.40 -0.32
H -3.81 1.56 -0.01
H 0.21 0.03 3.55
O 1.27 -1.59 1.54
H -2.07 3.20 -0.76
H -1.71 -2.77 -0.18
O 1.44 3.01 1.85
N -1.07 1.52 0.05

### CN(CO)c1cc2ccc(Cl)c(Cl)c2c(S)c1NO, C12H12Cl2N2O2S

Rotational constants (GHz): 0.490, 0.191, 0.149

31
CN(CO)c1cc2ccc(Cl)c(Cl)c2c(S)c1NO C12H12Cl2N2O2S
Cl 2.84 -1.77 4.79
C -0.51 -0.55 -3.21
S 0.79 2.79 2.02
C -2.37 0.32 -1.93
H -0.88 2.46 -1.49
N -0.62 2.56 -0.52
H 0.56 -0.48 -3.35
H -2.84 0.56 -2.88
H -0.78 -1.60 -3.03
C 2.26 -2.49 2.28
H 0.64 3.49 0.88
C 1.06 0.01 1.63
H 1.69 -3.10 0.32
Cl 1.41 0.89 4.21
H -2.66 -1.10 -0.63
H 0.44 -1.83 -1.20
H -1.01 -0.23 -4.12
C 1.68 -2.30 1.05
C 1.07 -1.08 0.71
C -0.21 0.19 -0.92
C 0.44 -0.97 -0.55
H 2.73 -3.42 2.55
C 1.59 -0.25 2.93
O -2.88 -0.95 -1.56
O -1.87 2.88 0.13
N -0.93 0.34 -2.13
C 2.19 -1.45 3.23
C -0.13 1.31 -0.05
H -2.63 1.07 -1.19
H -1.59 3.42 0.88
C 0.52 1.26 1.17

### FC(F)[C@H]1CC[C@@H]1F, C5H7F3

Rotational constants (GHz): 3.331, 1.368, 1.213

15
FC(F)[C@H]1CC[C@@H]1F C5H7F3
H -0.44 1.09 -1.07
H -1.14 1.27 1.30
H 1.25 1.80 0.85
H -0.85 -1.13 -2.15
F -2.45 -0.61 -1.08
C -0.32 0.18 -0.49
F -0.97 -2.08 -0.41
C 1.05 0.75 1.06
H -0.74 -0.44 1.57
C -0.47 0.46 1.02
F 2.05 0.39 -1.18
C 1.17 -0.07 -0.22
C -1.12 -0.92 -1.11
H 1.38 -1.12 -0.04
H 1.62 0.43 1.93

### C=C(Cl)/C=C/CC(=O)O, C6H7ClO2

Rotational constants (GHz): 3.333, 0.541, 0.485

16
C=C(Cl)/C=C/CC(=O)O C6H7ClO2
C 2.84 0.32 1.93
O -2.93 0.33 -0.26
O -2.97 -1.36 -1.73
H -0.45 1.45 -0.17
H -0.72 -0.08 -2.28
Cl 1.31 2.45 1.54
H -3.91 -1.28 -1.53
C 0.97 0.01 0.37
C -0.10 0.44 -0.30
H 3.14 -0.71 1.77
C -2.34 -0.42 -1.00
C -0.86 -0.43 -1.25
H 3.42 0.93 2.61
H -0.50 -1.46 -1.23
H 1.31 -1.01 0.24
C 1.78 0.80 1.29

### OOCCCc1ccccc1, C9H12O2

Rotational constants (GHz): 1.906, 0.815, 0.735

23
OOCCCc1ccccc1 C9H12O2
H 2.30 0.61 3.26
C 1.62 0.66 2.43
C -1.13 0.83 -0.89
C 0.28 0.33 2.60
C 1.18 1.13 0.11
H -0.08 0.02 3.58
C -0.16 0.80 0.26
H 3.11 1.32 1.03
H -2.51 -0.46 -1.93
H -0.95 -2.30 -2.44
O 0.72 -1.36 -1.69
H -2.00 1.42 -0.60
C -0.60 0.40 1.53
C 2.07 1.06 1.18
H -1.64 0.14 1.67
C -1.59 -0.55 -1.35
H 0.73 -1.47 0.18
C -0.59 -1.29 -2.22
H -0.67 1.36 -1.73
H -0.44 -0.76 -3.16
H 1.55 1.42 -0.87
O 0.65 -2.16 -0.49
H -1.84 -1.16 -0.47